# Conformers, computed (isolated molecules, atoms numbered as in the SMILES, hydrogens last, from a machine-learned potential, ±0.4 kJ/mol)

## OC1C=C1

conformer,shape,ΔE (kJ/mol)
1,H5-O1-C2-C3 -31°,0.00
2,H5-O1-C2-C3 100°,2.04

## OCC1=C[C@@H]1C(F)(F)F

conformer,shape,ΔE (kJ/mol)
1,H10-O1-C2-C3 63°; O1-C2-C3-C4 -1°; C4-C5-C6-F7 -31°,0.00
2,H10-O1-C2-C3 -61°; O1-C2-C3-C4 -140°; C4-C5-C6-F7 -25°,2.15
3,H10-O1-C2-C3 178°; O1-C2-C3-C4 -2°; C4-C5-C6-F7 -148°,4.07
4,H10-O1-C2-C3 64°; O1-C2-C3-C4 -124°; C4-C5-C6-F7 90°,5.10
5,H10-O1-C2-C3 -169°; O1-C2-C3-C4 -134°; C4-C5-C6-F7 -32°,7.28

## OCC1=C[C@@H]1C1CC1

conformer,shape,ΔE (kJ/mol)
1,H9-O1-C2-C3 52°; O1-C2-C3-C4 0°; C4-C5-C6-C7 -175°,0.00
2,H9-O1-C2-C3 -51°; O1-C2-C3-C4 0°; C4-C5-C6-C7 -178°,0.18
3,H9-O1-C2-C3 43°; O1-C2-C3-C4 129°; C4-C5-C6-C7 -170°,1.65
4,H9-O1-C2-C3 57°; O1-C2-C3-C4 132°; C4-C5-C6-C7 -61°,1.72
5,H9-O1-C2-C3 56°; O1-C2-C3-C4 -133°; C4-C5-C6-C7 -53°,2.24

## OCC1=C[C@@H]1S

conformer,shape,ΔE (kJ/mol)
1,H7-O1-C2-C3 58°; O1-C2-C3-C4 -2°; C4-C5-S6-H12 -152°,0.00
2,H7-O1-C2-C3 58°; O1-C2-C3-C4 -3°; C4-C5-S6-H12 82°,0.90
3,H7-O1-C2-C3 -46°; O1-C2-C3-C4 131°; C4-C5-S6-H12 -147°,1.63
4,H7-O1-C2-C3 177°; O1-C2-C3-C4 -3°; C4-C5-S6-H12 -153°,4.94
5,H7-O1-C2-C3 177°; O1-C2-C3-C4 -4°; C4-C5-S6-H12 81°,5.56